Computed reaction enthalpies from bond strengths (gas phase, 298.15 K, bond dissociation enthalpies in kcal/mol, from a machine-learned potential, ±0.5 kcal/mol):

CC(=O)NC(C)CCN + S -> NS + CCC(C)NC(C)=O
Broken: N-C in CC(=O)NC(C)CCN 87.8, S-H in S 90.9
Formed: N-S in NS 66.6, C-H in CCC(C)NC(C)=O 101.2
ΔH = 178.7 - 167.8 = 10.9 kcal/mol

OCc1c[nH]c(C2CC2)n1 + F -> OCc1c[nH]c(F)n1 + C1CC1
Broken: C-C in OCc1c[nH]c(C2CC2)n1 119.9, F-H in F 136.3
Formed: C-F in OCc1c[nH]c(F)n1 129.4, C-H in C1CC1 108.7
ΔH = 256.2 - 238.1 = 18.1 kcal/mol